## Conformers of O=C1NC(=O)[C@@H]([N+](=O)[O-])[C@H]1C1CC1 (computed, gas phase, atoms numbered as in the SMILES, hydrogens last, from a machine-learned potential, ±0.4 kJ/mol)

conformer,shape,energy above the lowest (kJ/mol)
1,C4-C6-N7-O8 48°; C6-C10-C11-C12 -149°,0.0
2,C4-C6-N7-O8 -136°; C6-C10-C11-C12 38°,16.4
3,C4-C6-N7-O8 -154°; C6-C10-C11-C12 -39°,24.2